## Conformers of CO[C@H]1[C@H](NO)[C@H]2NCC[C@H]2N[C@@H]1O[C@@H](C)P(C)C (computed, isolated molecules, atoms numbered as in the SMILES, hydrogens last, from a machine-learned potential, ±0.1 kcal/mol)

conformer	shape	relative energy (kcal/mol)
1	C1-O2-C3-C4 161°; C3-C4-N5-O6 -59°; C4-N5-O6-H26 -113°; N12-C13-O14-C15 161°; C13-O14-C15-C16 157°	0.00
2	C1-O2-C3-C4 166°; C3-C4-N5-O6 163°; C4-N5-O6-H26 78°; N12-C13-O14-C15 94°; C13-O14-C15-C16 176°	0.53
3	C1-O2-C3-C4 158°; C3-C4-N5-O6 -58°; C4-N5-O6-H26 -114°; N12-C13-O14-C15 169°; C13-O14-C15-C16 123°	0.81
4	C1-O2-C3-C4 148°; C3-C4-N5-O6 157°; C4-N5-O6-H26 62°; N12-C13-O14-C15 73°; C13-O14-C15-C16 95°; O2 on C3 equatorial; N5 on C4 equatorial; N8 on C7 equatorial; C10 on C11 axial; O14 on C13 equatorial; hydrogen bond O6-H···N8 2.03 Å	0.86
5	C1-O2-C3-C4 139°; C3-C4-N5-O6 -68°; C4-N5-O6-H26 127°; N12-C13-O14-C15 79°; C13-O14-C15-C16 87°; O2 on C3 equatorial; N5 on C4 equatorial; N8 on C7 equatorial; C10 on C11 axial; O14 on C13 equatorial	1.13